Conformers, computed (isolated molecules, atoms numbered as in the SMILES, hydrogens last, from a machine-learned potential, ±0.1 kcal/mol)

**O=S(=O)([C@@H]1CCCNC1)[C@@H]1NCC[C@H](S)N1**

conformer  shape                                                                                                                                                    energy above the lowest (kcal/mol)
1          O1-S2-C4-C5 -43°; O1-S2-C10-N11 78°; C13-C14-S15-H34 -45°; S2 on C4 axial; S2 on C10 equatorial; S15 on C14 equatorial; hydrogen bond N8-H···O3 2.27 Å   0.00
2          O1-S2-C4-C5 -162°; O1-S2-C10-N11 -170°; C13-C14-S15-H34 -179°; S2 on C4 equatorial; S2 on C10 equatorial; S15 on C14 equatorial                          1.82
3          O1-S2-C4-C5 173°; O1-S2-C10-N11 77°; C13-C14-S15-H34 -50°; S2 on C4 axial; S2 on C10 equatorial; S15 on C14 equatorial; hydrogen bond N8-H···N16 2.26 Å  2.13
4          O1-S2-C4-C5 54°; O1-S2-C10-N11 -48°; C13-C14-S15-H34 -61°                                                                                                3.60
5          O1-S2-C4-C5 56°; O1-S2-C10-N11 -157°; C13-C14-S15-H34 -178°; S2 on C4 axial; S2 on C10 equatorial; S15 on C14 equatorial                                 3.98

**O=S(=O)([C@@H]1CCCNC1)[C@H]1NCC[C@H](S)N1**

conformer  shape                                                                                                                                               energy above the lowest (kcal/mol)
1          O1-S2-C4-C5 -22°; O1-S2-C10-N11 -65°; C13-C14-S15-H34 87°; S2 on C4 axial; S2 on C10 axial; S15 on C14 equatorial; hydrogen bond N16-H···N8 2.07 Å  0.00
2          O1-S2-C4-C5 67°; O1-S2-C10-N11 173°; C13-C14-S15-H34 -61°                                                                                           0.29
3          O1-S2-C4-C5 86°; O1-S2-C10-N11 56°; C13-C14-S15-H34 -55°                                                                                            1.12
4          O1-S2-C4-C5 -57°; O1-S2-C10-N11 134°; C13-C14-S15-H34 -55°                                                                                          1.93

**O=S(=O)([C@@H]1CCCSC1)[C@@H]1CC[C@@H]2CCCC[C@@H]21**

conformer  shape                                 energy above the lowest (kcal/mol)
1          O1-S2-C4-C5 68°; O1-S2-C10-C11 35°    0.00
2          O1-S2-C4-C5 85°; O1-S2-C10-C11 40°    0.61
3          O1-S2-C4-C5 -62°; O1-S2-C10-C11 -65°  0.64
4          O1-S2-C4-C5 44°; O1-S2-C10-C11 175°   0.87
5          O1-S2-C4-C5 168°; O1-S2-C10-C11 71°   1.76

**O=S(=O)([C@@H]1CCCSC1)[C@@H]1CC[C@H]2CCCC[C@@H]21**

conformer  shape                                                                                                      energy above the lowest (kcal/mol)
1          O1-S2-C4-C5 -57°; O1-S2-C10-C11 76°; S2 on C4 equatorial; C12 on C13 equatorial; C10 on C18 equatorial     0.00
2          O1-S2-C4-C5 -170°; O1-S2-C10-C11 -176°; S2 on C4 equatorial; C12 on C13 equatorial; C10 on C18 equatorial  1.58
3          O1-S2-C4-C5 -50°; O1-S2-C10-C11 179°; S2 on C4 equatorial; C12 on C13 equatorial; C10 on C18 equatorial    1.82
4          O1-S2-C4-C5 102°; O1-S2-C10-C11 171°; S2 on C4 equatorial; C12 on C13 equatorial; C10 on C18 equatorial    3.51
5          O1-S2-C4-C5 -176°; O1-S2-C10-C11 109°; S2 on C4 equatorial; C12 on C13 equatorial; C10 on C18 equatorial   3.59

**O=S(=O)([C@@H]1CCCSC1)[C@@H]1CC[C@H]2CCCC[C@H]21**

conformer  shape                                                                                               energy above the lowest (kcal/mol)
1          O1-S2-C4-C5 -57°; O1-S2-C10-C11 70°; S2 on C4 equatorial; C12 on C13 axial; C10 on C18 equatorial   0.00
2          O1-S2-C4-C5 -52°; O1-S2-C10-C11 172°; S2 on C4 equatorial; C12 on C13 axial; C10 on C18 equatorial  1.35
3          O1-S2-C4-C5 52°; O1-S2-C10-C11 87°; S2 on C4 equatorial; C12 on C13 axial; C10 on C18 equatorial    1.43
4          O1-S2-C4-C5 76°; O1-S2-C10-C11 -64°                                                                 2.47
5          O1-S2-C4-C5 41°; O1-S2-C10-C11 -42°; S2 on C4 equatorial; C12 on C13 axial; C10 on C18 equatorial   2.63

**O=S(=O)([C@@H]1CCCSC1)[C@H]1CC[C@@H]2CCCC[C@H]21**

conformer  shape                                  energy above the lowest (kcal/mol)
1          O1-S2-C4-C5 -58°; O1-S2-C10-C11 -57°   0.00
2          O1-S2-C4-C5 48°; O1-S2-C10-C11 174°    0.57
3          O1-S2-C4-C5 177°; O1-S2-C10-C11 -74°   0.78
4          O1-S2-C4-C5 -42°; O1-S2-C10-C11 -172°  1.46